**Conformers (computed, gas phase, atoms numbered as in the SMILES, hydrogens last, ±0.1 kcal/mol)**

C1CCSCSC1

conformer	shape	relative energy (kcal/mol)
1	differs in other angles	0.00
2	differs in other angles	0.22
3	differs in other angles	0.87
4	differs in other angles	2.07

C=CCOC/C=C\Cc1ccccc1

conformer	shape	relative energy (kcal/mol)
1	C1-C2-C3-O4 127°; C2-C3-O4-C5 -72°; C3-O4-C5-C6 -75°; O4-C5-C6-C7 119°; C6-C7-C8-C9 -124°	0.00
2	C1-C2-C3-O4 -126°; C2-C3-O4-C5 -178°; C3-O4-C5-C6 71°; O4-C5-C6-C7 -125°; C6-C7-C8-C9 125°	1.59
3	C1-C2-C3-O4 126°; C2-C3-O4-C5 176°; C3-O4-C5-C6 -71°; O4-C5-C6-C7 123°; C6-C7-C8-C9 -125°	1.60
4	C1-C2-C3-O4 129°; C2-C3-O4-C5 -180°; C3-O4-C5-C6 -69°; O4-C5-C6-C7 126°; C6-C7-C8-C9 -71°	1.62